Proton affinities, calculated (isolated molecules, 298.15 K, machine-learned potential, ±0.5 kcal/mol)

COC(=O)CC(Cl)C=O

| ion formed | atom | proton affinity (kcal/mol) |
| --- | --- | --- |
| COC(=[OH+])CC(Cl)C=O | O | 203.7 |

C#COC1CSCC1P(C)CC(C)(C)C

| ion formed | atom | proton affinity (kcal/mol) |
| --- | --- | --- |
| C#COC1CSCC1[PH+](C)CC(C)(C)C | P | 230.0 |
| C#COC1C[SH+]CC1P(C)CC(C)(C)C | S | 207.1 |

CSCC=CP(C)(C)=O

| ion formed | atom | proton affinity (kcal/mol) |
| --- | --- | --- |
| CSCC=CP(C)(C)=[OH+] | O | 226.7 |

NN(C(=O)NCCC(=O)C1CCCC2CNCC21)c1nc(Cl)ns1

| ion formed | atom | proton affinity (kcal/mol) |
| --- | --- | --- |
| NN(C(=O)NCCC(=O)C1CCCC2C[NH2+]CC21)c1nc(Cl)ns1 | N | 241.8 |
| NN(C(=O)NCCC(=O)C1CCCC2CNCC21)c1nc(Cl)[nH+]s1 | N | 223.5 |
| NN(C(=O)NCCC(=O)C1CCCC2CNCC21)c1[nH+]c(Cl)ns1 | N | 217.1 |
| NN(C(=[OH+])NCCC(=O)C1CCCC2CNCC21)c1nc(Cl)ns1 | O | 213.0 |
| [NH3+]N(C(=O)NCCC(=O)C1CCCC2CNCC21)c1nc(Cl)ns1 | N | 205.6 |